## Isomers of C14H26BNO4S2Si (calculated, gas phase, 298.15 K, ±1.4 kJ/mol)

isomer: ΔH relative to the lowest isomer listed (kJ/mol)
- CC(C)(C[Si](C)(C)C)[C@@]1(O)Cc2nscc2[C@](CO)(B(O)O)S1: 0
- CC(C)(C[Si](C)(C)C)[C@@]1(O)Cc2nscc2[C@@](CO)(B(O)O)S1: 10